# Isomers of C8H11NO3 (computed, gas phase, 298.15 K, ±2 kJ/mol)

isomer: enthalpy above the lowest of these (kJ/mol)
C=CO[C@@H](/C=C/C(N)=O)C(C)=O: 81.7
C#CCCC(=O)NCOC(C)=O: 68.1
COC(=O)/C=C/C=C/NC(C)=O: 0.0